Bond lengths and angles (calculated, isolated molecules, atoms numbered as in the SMILES, hydrogens last)

CN[C@H](Nc1cnc(/N=N/c2nccs2)cn1)C1CCNCC1:

bond: length (Å)
C1-N2: 1.454
N2-C3: 1.443
C3-N4: 1.470
N4-C5: 1.358
C5:C6: 1.419
C6:N7: 1.316
N7:C8: 1.337
C8-N9: 1.407
N9=N10: 1.256
N10-C11: 1.399
C11:N12: 1.302
N12:C13: 1.367
C13:C14: 1.365
C14:S15: 1.710
C8:C16: 1.390
C16:N17: 1.329
C3-C18: 1.534
C18-C19: 1.525
C19-C20: 1.528
C20-N21: 1.457
N21-C22: 1.458
C22-C23: 1.526
N17:C5: 1.339
C23-C18: 1.529
S15:C11: 1.739

angle: value (degrees)
C1-N2-C3: 114.5
N2-C3-N4: 115.1
N2-C3-C18: 109.8
N4-C3-C18: 114.0
C3-N4-C5: 126.8
N4-C5-C6: 123.6
N4-C5-N17: 116.0
C6-C5-N17: 120.4
C5-C6-N7: 122.2
C6-N7-C8: 116.8
N7-C8-N9: 122.5
N7-C8-C16: 121.4
N9-C8-C16: 116.1
C8-N9-N10: 115.2

CN[C@H](Nc1cnc(/N=N\c2nccs2)cn1)C1CCNCC1:

bond: length (Å)
C1-N2: 1.454
N2-C3: 1.447
C3-N4: 1.467
N4-C5: 1.361
C5:C6: 1.419
C6:N7: 1.312
N7:C8: 1.341
C8-N9: 1.423
N9=N10: 1.249
N10-C11: 1.422
C11:N12: 1.300
N12:C13: 1.371
C13:C14: 1.363
C14:S15: 1.714
C8:C16: 1.382
C16:N17: 1.338
C3-C18: 1.528
C18-C19: 1.525
C19-C20: 1.526
C20-N21: 1.458
N21-C22: 1.457
C22-C23: 1.527
N17:C5: 1.334
C23-C18: 1.529
S15:C11: 1.723

angle: value (degrees)
C1-N2-C3: 115.4
N2-C3-N4: 114.4
N2-C3-C18: 112.7
N4-C3-C18: 107.7
C3-N4-C5: 121.9
N4-C5-C6: 120.3
N4-C5-N17: 118.7
C6-C5-N17: 120.9
C5-C6-N7: 122.1
C6-N7-C8: 116.5
N7-C8-N9: 119.9
N7-C8-C16: 121.9
N9-C8-C16: 118.0
C8-N9-N10: 121.0

CC(C)c1cc(P(C)C)[nH]n1:

bond: length (Å)
C1-C2: 1.527
C2-C3: 1.527
C2-C4: 1.497
C4:C5: 1.411
C5:C6: 1.385
C6-P7: 1.812
P7-C8: 1.836
P7-C9: 1.836
C6:N10: 1.357
N10:N11: 1.341
N11:C4: 1.333

angle: value (degrees)
C1-C2-C3: 110.8
C1-C2-C4: 111.0
C3-C2-C4: 111.0
C2-C4-C5: 128.5
C2-C4-N11: 120.6
C5-C4-N11: 110.9
C4-C5-C6: 105.6
C5-C6-P7: 134.7
C5-C6-N10: 105.0
P7-C6-N10: 120.3
C6-P7-C8: 99.8
C6-P7-C9: 99.7
C8-P7-C9: 99.2
C6-N10-N11: 113.8

C=Cc1ccc(F)[nH]1:

bond: length (Å)
C1=C2: 1.339
C2-C3: 1.444
C3:C4: 1.378
C4:C5: 1.425
C5:C6: 1.363
C6-F7: 1.326
C6:N8: 1.356
N8:C3: 1.382

angle: value (degrees)
C1-C2-C3: 126.4
C2-C3-C4: 129.6
C2-C3-N8: 123.4
C4-C3-N8: 106.9
C3-C4-C5: 108.7
C4-C5-C6: 105.1
C5-C6-F7: 130.5
C5-C6-N8: 110.8
F7-C6-N8: 118.7
C6-N8-C3: 108.5